Electron affinities of radicals (calculated, isolated molecules, 298.15 K, ±0.5 kcal/mol):

radical           anion              electron affinity (kcal/mol)
[NH]C(N)c1ccccc1  [NH-]C(N)c1ccccc1  32.1
[NH]Cc1cc(Cl)no1  [NH-]Cc1cc(Cl)no1  34.5